# Calculated reaction enthalpies from bond strengths (isolated molecules, 298.15 K, bond dissociation enthalpies in kJ/mol, ±2 kJ/mol)

N=C(N)COc1ccccc1 + [H][H] -> N=CN + COc1ccccc1
Broken: C-C in N=C(N)COc1ccccc1 367.7, H-H in [H][H] 435.4
Formed: C-H in N=CN 409.5, C-H in COc1ccccc1 408.1
ΔH = 803.1 - 817.6 = -14.5 kJ/mol

CCCC(=N)O + CCl -> C + CCC(Cl)C(=N)O
Broken: H-C in CCCC(=N)O 384.9, C-Cl in CCl 349.7
Formed: H-C in C 438.0, C-Cl in CCC(Cl)C(=N)O 318.7
ΔH = 734.6 - 756.7 = -22.1 kJ/mol

COC(=O)CC(=N)O + C -> COC + N=C(O)CC=O
Broken: O-C in COC(=O)CC(=N)O 422.7, C-H in C 438.0
Formed: O-C in COC 349.5, C-H in N=C(O)CC=O 374.6
ΔH = 860.7 - 724.1 = 136.6 kJ/mol